# Computed isomers of C8H12O4S (gas phase, 298.15 K, from a machine-learned potential, ±0.2 kcal/mol)

isomer	ΔH relative to the lowest isomer listed (kcal/mol)
C=C[C@@H](C=O)OC/C=C\S(C)(=O)=O	2.3
C=C[C@@H](C=O)OC/C=C/S(C)(=O)=O	0.0